Reaction enthalpies from bond strengths (computed, gas phase, 298.15 K, bond dissociation enthalpies in kJ/mol, machine-learned potential, ±2 kJ/mol)

COC1CN(OC(C)=O)CCO1 + F (hydrogen fluoride) → CF (fluoromethane) + CC(=O)ON1CCOC(O)C1
Broken: C-O in COC1CN(OC(C)=O)CCO1 346, F-H in F (hydrogen fluoride) 570
Formed: C-F in CF (fluoromethane) 461, O-H in CC(=O)ON1CCOC(O)C1 442
ΔH = 916 - 903 = 13 kJ/mol